Relaxed molecules: computed positions (Å); atoms in the order of the SMILES, hydrogens last

## CC(=O)OCC(=O)/C=C(/O)c1ccc(C)cc1

C1: at (-0.807, -3.896, -2.466)
C2: at (-1.452, -2.989, -1.466)
O3: at (-1.167, -2.905, -0.300)
O4: at (-2.421, -2.247, -2.044)
C5: at (-2.960, -1.251, -1.196)
C6: at (-1.932, -0.166, -0.894)
O7: at (-0.875, -0.137, -1.488)
C8: at (-2.363, 0.784, 0.132)
C9: at (-1.533, 1.551, 0.865)
O10: at (-2.095, 2.464, 1.697)
C11: at (-0.059, 1.486, 0.899)
C12: at (0.684, 2.666, 0.860)
C13: at (2.071, 2.625, 0.937)
C14: at (2.742, 1.411, 1.072)
C15: at (4.239, 1.371, 1.193)
C16: at (1.989, 0.238, 1.116)
C17: at (0.606, 0.266, 1.029)
H18: at (-0.225, -3.289, -3.156)
H19: at (-0.158, -4.597, -1.953)
H20: at (-1.564, -4.424, -3.041)
H21: at (-3.312, -1.686, -0.261)
H22: at (-3.803, -0.818, -1.734)
H23: at (-3.424, 0.864, 0.336)
H24: at (-1.410, 2.799, 2.285)
H25: at (0.181, 3.617, 0.733)
H26: at (2.637, 3.546, 0.884)
H27: at (4.701, 2.166, 0.609)
H28: at (4.546, 1.502, 2.231)
H29: at (4.633, 0.418, 0.848)
H30: at (2.493, -0.715, 1.217)
H31: at (0.041, -0.655, 1.053)

## N#CCC(=O)OC(=O)CO

N1: at (-0.799, -2.373, -1.538)
C2: at (-0.041, -1.515, -1.690)
C3: at (0.909, -0.414, -1.834)
C4: at (0.797, 0.556, -0.676)
O5: at (1.714, 0.976, -0.041)
O6: at (-0.493, 0.961, -0.508)
C7: at (-0.886, 1.306, 0.784)
O8: at (-1.572, 2.255, 0.969)
C9: at (-0.467, 0.309, 1.854)
O10: at (-0.044, -0.929, 1.345)
H11: at (0.695, 0.121, -2.759)
H12: at (1.926, -0.792, -1.869)
H13: at (-1.309, 0.225, 2.541)
H14: at (0.374, 0.742, 2.393)
H15: at (-0.804, -1.429, 1.033)

## C/C(Cl)=C/CCl

C1: at (1.871, 0.518, -0.417)
C2: at (0.617, -0.243, -0.153)
Cl3: at (0.779, -1.959, -0.390)
C4: at (-0.539, 0.293, 0.237)
C5: at (-1.796, -0.443, 0.519)
Cl6: at (-3.096, 0.094, -0.599)
H7: at (2.663, 0.193, 0.257)
H8: at (1.698, 1.582, -0.275)
H9: at (2.214, 0.344, -1.436)
H10: at (-0.566, 1.370, 0.354)
H11: at (-2.164, -0.236, 1.520)
H12: at (-1.682, -1.511, 0.382)